## Enthalpies of homolysis (calculated, gas phase, 298.15 K, some bonds left out, ±0.5 kcal/mol)

### C#Cc1cccnc1P(C)(C)=O

bond: radicals formed; enthalpy of homolysis (kcal/mol)
C-C: [C]#C + CP(C)(=O)c1[c]cccn1; 137.7
C-H: [C]#Cc1cccnc1P(C)(C)=O + hydrogen atom ([H]); 131.8
C-H: C#Cc1c[c]cnc1P(C)(C)=O + hydrogen atom ([H]); 113.4
C-H: C#Cc1[c]ccnc1P(C)(C)=O + hydrogen atom ([H]); 113.3
C-H: C#Cc1cc[c]nc1P(C)(C)=O + hydrogen atom ([H]); 107.9
C-H: C#Cc1cccnc1P([CH2])(C)=O + hydrogen atom ([H]); 103.4
C-P: C#Cc1[c]nccc1 + C[P](C)=O; 89.5
C-P: C#Cc1cccnc1[P](C)=O + methyl radical ([CH3]); 85.0

### C#Cc1cccnc1S

C-C: [C]#C + Sc1[c]cccn1; 140.4
C-H: [C]#Cc1cccnc1S + hydrogen atom ([H]); 130.0
C-H: C#Cc1c[c]cnc1S + hydrogen atom ([H]); 114.2
C-H: C#Cc1[c]ccnc1S + hydrogen atom ([H]); 113.5
C-H: C#Cc1cc[c]nc1S + hydrogen atom ([H]); 108.1
S-H: C#Cc1cccnc1[S] + hydrogen atom ([H]); 87.9
C-S: C#Cc1[c]nccc1 + sulfanyl radical ([SH]); 86.2

### C#Cc1ncccc1Cl

C-H: [C]#Cc1ncccc1Cl + hydrogen atom ([H]); 133.5
C-C: [C]#C + Clc1[c]nccc1; 133.2
C-H: C#Cc1ncc[c]c1Cl + hydrogen atom ([H]); 114.1
C-H: C#Cc1nc[c]cc1Cl + hydrogen atom ([H]); 113.6
C-H: C#Cc1n[c]ccc1Cl + hydrogen atom ([H]); 108.0
C-Cl: C#Cc1[c]cccn1 + chlorine atom ([Cl]); 96.1

### C#Cc1ncccc1F

C-C: [C]#C + Fc1[c]nccc1; 132.8
C-F: C#Cc1[c]cccn1 + fluorine atom ([F]); 125.1
C-H: C#Cc1ncc[c]c1F + hydrogen atom ([H]); 115.0
C-H: C#Cc1nc[c]cc1F + hydrogen atom ([H]); 113.5
C-H: C#Cc1n[c]ccc1F + hydrogen atom ([H]); 108.4

### C#Cc1ncccc1NC(C)=O

C-C: [C]#C + CC(=O)Nc1[c]nccc1; 134.0
C-H: [C]#Cc1ncccc1NC(C)=O + hydrogen atom ([H]); 129.4
C-H: C#Cc1nc[c]cc1NC(C)=O + hydrogen atom ([H]); 113.3
C-N: C#Cc1[c]cccn1 + CC([NH])=O; 113.2
C-H: C#Cc1ncc[c]c1NC(C)=O + hydrogen atom ([H]); 113.1
C-H: C#Cc1n[c]ccc1NC(C)=O + hydrogen atom ([H]); 108.4
N-H: C#Cc1ncccc1[N]C(C)=O + hydrogen atom ([H]); 100.3
C-H: C#Cc1ncccc1NC([CH2])=O + hydrogen atom ([H]); 97.9
C-C: C#Cc1ncccc1N[C]=O + methyl radical ([CH3]); 88.9
C-N: C#Cc1ncccc1[NH] + acetyl radical (C[C]=O); 84.4

### C#Cc1ncccc1SC

C-H: [C]#Cc1ncccc1SC + hydrogen atom ([H]); 132.2
C-C: [C]#C + CSc1[c]nccc1; 131.0
C-H: C#Cc1nc[c]cc1SC + hydrogen atom ([H]); 113.2
C-H: C#Cc1ncc[c]c1SC + hydrogen atom ([H]); 113.1
C-H: C#Cc1n[c]ccc1SC + hydrogen atom ([H]); 107.6
C-H: C#Cc1ncccc1S[CH2] + hydrogen atom ([H]); 95.3
C-S: C#Cc1[c]cccn1 + C[S]; 86.2
C-S: C#Cc1ncccc1[S] + methyl radical ([CH3]); 68.1

### 2-isopropenylpyridine (C=C(C)c1ccccn1)

C-H: C=C(C)c1cc[c]cn1 + hydrogen atom ([H]); 113.6
C-H: C=C(C)c1c[c]ccn1 + hydrogen atom ([H]); 111.8
C-H: C=C(C)c1[c]cccn1 + hydrogen atom ([H]); 111.6
C-H: [CH]=C(C)c1ccccn1 + hydrogen atom ([H]); 111.1
C-C: C=[C]C + [c]1ccccn1; 109.2
C-H: C=C(C)c1ccc[c]n1 + hydrogen atom ([H]); 106.4
C-C: C=[C]c1ccccn1 + methyl radical ([CH3]); 96.5
C-H: [CH2]C(=C)c1ccccn1 + hydrogen atom ([H]); 89.0

### C=C(C)c1cccnc1C(=O)O

C-H: C=C(C)c1c[c]cnc1C(=O)O + hydrogen atom ([H]); 113.8
C-H: C=C(C)c1[c]ccnc1C(=O)O + hydrogen atom ([H]); 113.3
C-C: C=[C]C + O=C(O)c1[c]cccn1; 112.8
C-H: [CH]=C(C)c1cccnc1C(=O)O + hydrogen atom ([H]); 112.5
C-O: C=C(C)c1cccnc1[C]=O + hydroxyl radical ([OH]); 112.4
O-H: C=C(C)c1cccnc1C([O])=O + hydrogen atom ([H]); 112.2
C-H: C=C(C)c1cc[c]nc1C(=O)O + hydrogen atom ([H]); 109.1
C-C: C=C(C)c1[c]nccc1 + O=[C]O; 98.1
C-C: C=[C]c1cccnc1C(=O)O + methyl radical ([CH3]); 92.4
C-H: [CH2]C(=C)c1cccnc1C(=O)O + hydrogen atom ([H]); 89.7